Conformers, computed (gas phase, atoms numbered as in the SMILES, hydrogens last, ±0.4 kJ/mol):

C/N=C(/Cc1ccc(Cl)cc1)C(C)(C)C

conformer: shape | ΔE (kJ/mol)
- 1: N2-C3-C4-C5 -101°; C3-C4-C5-C6 -131°; N2-C3-C12-C13 -50° | 0.0
- 2: N2-C3-C4-C5 99°; C3-C4-C5-C6 128°; N2-C3-C12-C13 49° | 0.1

CC(C)C[C@](C)(O)C#N

- 1: C1-C2-C4-C5 -177°; C2-C4-C5-C6 165°; C4-C5-O7-H22 176° | 0.0
- 2: C1-C2-C4-C5 175°; C2-C4-C5-C6 -49°; C4-C5-O7-H22 -58° | 1.1
- 3: C1-C2-C4-C5 -175°; C2-C4-C5-C6 49°; C4-C5-O7-H22 -55° | 2.6
- 4: C1-C2-C4-C5 172°; C2-C4-C5-C6 -168°; C4-C5-O7-H22 54° | 6.8
- 5: C1-C2-C4-C5 176°; C2-C4-C5-C6 -48°; C4-C5-O7-H22 58° | 8.8

S=C(NCc1ccccc1)Nc1ccc(Cl)cc1

- 1: S1-C2-N3-C4 13°; C2-N3-C4-C5 102°; N3-C4-C5-C6 -61°; S1-C2-N11-C12 -168°; C2-N11-C12-C13 -134° | 0.0
- 2: S1-C2-N3-C4 14°; C2-N3-C4-C5 100°; N3-C4-C5-C6 -66°; S1-C2-N11-C12 -169°; C2-N11-C12-C13 -133° | 0.1
- 3: S1-C2-N3-C4 -6°; C2-N3-C4-C5 -103°; N3-C4-C5-C6 -116°; S1-C2-N11-C12 179°; C2-N11-C12-C13 -126° | 1.1
- 4: S1-C2-N3-C4 -4°; C2-N3-C4-C5 -101°; N3-C4-C5-C6 65°; S1-C2-N11-C12 -177°; C2-N11-C12-C13 52° | 1.2
- 5: S1-C2-N3-C4 2°; C2-N3-C4-C5 -165°; N3-C4-C5-C6 -113°; S1-C2-N11-C12 176°; C2-N11-C12-C13 -47° | 1.3

S[C@H]1CCC[C@H]2OCC[C@]2(Cc2cccc3cnncc23)O1

- 1: H23-S1-C2-C3 -175°; C9-C10-C11-C12 -57°; C10-C11-C12-C13 -77° | 0.0
- 2: H23-S1-C2-C3 -174°; C9-C10-C11-C12 -50°; C10-C11-C12-C13 96° | 5.0
- 3: H23-S1-C2-C3 60°; C9-C10-C11-C12 -58°; C10-C11-C12-C13 -78° | 6.5
- 4: H23-S1-C2-C3 -54°; C9-C10-C11-C12 -56°; C10-C11-C12-C13 -22° | 8.8
- 5: H23-S1-C2-C3 -60°; C9-C10-C11-C12 -167°; C10-C11-C12-C13 -107° | 10.7

S[C@H]1CCC[C@H]2OCC[C@@]2(Cc2cccc3cnncc23)O1

- 1: H23-S1-C2-C3 -48°; C9-C10-C11-C12 65°; C10-C11-C12-C13 7° | 0.0
- 2: H23-S1-C2-C3 169°; C9-C10-C11-C12 -40°; C10-C11-C12-C13 -93° | 2.7
- 3: H23-S1-C2-C3 -47°; C9-C10-C11-C12 64°; C10-C11-C12-C13 13° | 3.2
- 4: H23-S1-C2-C3 52°; C9-C10-C11-C12 77°; C10-C11-C12-C13 -66° | 8.1
- 5: H23-S1-C2-C3 54°; C9-C10-C11-C12 -171°; C10-C11-C12-C13 -77° | 9.4

S[C@H]1CCC[C@@H]2OCC[C@]2(Cc2cccc3cnncc23)O1

- 1: H23-S1-C2-C3 -59°; C9-C10-C11-C12 174°; C10-C11-C12-C13 -98° | 0.0
- 2: H23-S1-C2-C3 -178°; C9-C10-C11-C12 56°; C10-C11-C12-C13 -89° | 10.2
- 3: H23-S1-C2-C3 -58°; C9-C10-C11-C12 51°; C10-C11-C12-C13 89° | 11.1
- 4: H23-S1-C2-C3 179°; C9-C10-C11-C12 176°; C10-C11-C12-C13 -96° | 18.9
- 5: H23-S1-C2-C3 166°; C9-C10-C11-C12 53°; C10-C11-C12-C13 90° | 23.3